**Computed acidities (isolated molecules, 298.15 K, ±0.5 kcal/mol)**

C=CC(CCl)OCC=CCC#N

| ion formed | atom | deprotonation enthalpy (kcal/mol) |
| --- | --- | --- |
| C=CC(CCl)OCC=C[CH-]C#N | C | 349.6 |

C=CC(CF)OCC=CCC(=O)O

| ion formed | atom | deprotonation enthalpy (kcal/mol) |
| --- | --- | --- |
| C=CC(CF)OCC=CCC(=O)[O-] | O | 336.1 |
| C=CC(CF)OCC=C[CH-]C(=O)O | C | 347.4 |

C=CC(CF)OCC=CS

| ion formed | atom | deprotonation enthalpy (kcal/mol) |
| --- | --- | --- |
| C=CC(CF)OCC=C[S-] | S | 334.0 |

C=CC(CN)OCC=Cc1ccc(Cl)cc1

| ion formed | atom | deprotonation enthalpy (kcal/mol) |
| --- | --- | --- |
| C=CC(C[NH-])OCC=Cc1ccc(Cl)cc1 | N | 384.4 |

C=CC(CO)OCC=CC=O

| ion formed | atom | deprotonation enthalpy (kcal/mol) |
| --- | --- | --- |
| C=CC(C[O-])OCC=CC=O | O | 363.3 |

C=CC(CO)OCC=CP(C)C

| ion formed | atom | deprotonation enthalpy (kcal/mol) |
| --- | --- | --- |
| C=CC(C[O-])OCC=CP(C)C | O | 366.2 |